## Conformers (calculated, isolated molecules, atoms numbered as in the SMILES, hydrogens last, machine-learned potential, ±0.4 kJ/mol)

### CC(=O)N[C@]12CNCC[C@]1(F)[C@H](C)CC[C@H]2[Si](C)(C)C

conformer	shape	energy above the lowest (kJ/mol)
1	C1-C2-N4-C5 -176°; C2-N4-C5-C6 -63°; C15-C16-Si17-C18 79°; N4 on C5 axial; C16 on C5 equatorial; F11 on C10 axial; C12 on C10 equatorial; N4 on C5 axial; C6 on C5 equatorial; C9 on C10 equatorial; F11 on C10 axial; C13 on C12 axial; Si17 on C16 axial	0.0
2	C1-C2-N4-C5 -175°; C2-N4-C5-C6 -64°; C15-C16-Si17-C18 -40°; N4 on C5 axial; C16 on C5 equatorial; F11 on C10 axial; C12 on C10 equatorial; N4 on C5 axial; C6 on C5 equatorial; C9 on C10 equatorial; F11 on C10 axial; C13 on C12 axial; Si17 on C16 axial	0.2
3	C1-C2-N4-C5 176°; C2-N4-C5-C6 -156°; C15-C16-Si17-C18 71°; hydrogen bond N4-H···N7 2.13 Å	12.7
4	C1-C2-N4-C5 176°; C2-N4-C5-C6 48°; C15-C16-Si17-C18 82°; N4 on C5 axial; C16 on C5 equatorial; F11 on C10 axial; C12 on C10 equatorial; N4 on C5 axial; C6 on C5 equatorial; C9 on C10 equatorial; F11 on C10 axial; C13 on C12 axial; Si17 on C16 axial; hydrogen bond N7-H···O3 1.97 Å	15.3

### CC(=O)N[C@]12CNCC[C@]1(F)[C@@H](C)CC[C@@H]2[Si](C)(C)C

conformer	shape	energy above the lowest (kJ/mol)
1	C1-C2-N4-C5 -175°; C2-N4-C5-C6 -36°; C15-C16-Si17-C18 65°; N4 on C5 axial; C16 on C5 equatorial; F11 on C10 axial; C12 on C10 equatorial; N4 on C5 axial; C6 on C5 equatorial; C9 on C10 equatorial; F11 on C10 axial; C13 on C12 equatorial; Si17 on C16 equatorial	0.0
2	C1-C2-N4-C5 -173°; C2-N4-C5-C6 -5°; C15-C16-Si17-C18 -83°; N4 on C5 axial; C16 on C5 equatorial; F11 on C10 axial; C12 on C10 equatorial; N4 on C5 axial; C6 on C5 equatorial; C9 on C10 equatorial; F11 on C10 axial; C13 on C12 equatorial; Si17 on C16 equatorial; hydrogen bond N7-H···O3 2.06 Å	0.7
3	C1-C2-N4-C5 179°; C2-N4-C5-C6 -175°; C15-C16-Si17-C18 172°; N4 on C5 axial; C16 on C5 equatorial; F11 on C10 axial; C12 on C10 equatorial; N4 on C5 axial; C6 on C5 equatorial; C9 on C10 equatorial; F11 on C10 axial; C13 on C12 equatorial; Si17 on C16 equatorial	19.5
4	C1-C2-N4-C5 13°; C2-N4-C5-C6 -41°; C15-C16-Si17-C18 63°; N4 on C5 axial; C16 on C5 equatorial; F11 on C10 axial; C12 on C10 equatorial; N4 on C5 axial; C6 on C5 equatorial; C9 on C10 equatorial; F11 on C10 axial; C13 on C12 equatorial; Si17 on C16 equatorial	28.5

### CC(=O)N[C@]12CNCC[C@@]1(F)[C@H](C)CC[C@H]2[Si](C)(C)C

conformer	shape	energy above the lowest (kJ/mol)
1	C1-C2-N4-C5 -177°; C2-N4-C5-C6 -24°; C15-C16-Si17-C18 -46°	0.0
2	C1-C2-N4-C5 -178°; C2-N4-C5-C6 -32°; C15-C16-Si17-C18 -156°	6.4
3	C1-C2-N4-C5 -179°; C2-N4-C5-C6 -164°; C15-C16-Si17-C18 165°; hydrogen bond N4-H···N7 2.09 Å	12.5